## Heats of reaction (calculated, gas phase, 298.15 K, ±0.03 eV)

reaction: heat of reaction (eV)
- CS(=O)(=O)c1cccc(O)c1 + ClCl → CS(=O)(=O)c1cc(O)ccc1Cl + Cl: -1.095
- CS(=O)(=O)c1cccc(O)c1 + O[N+](=O)[O-] → CS(=O)(=O)c1cc(O)ccc1[N+](=O)[O-] + O: -1.002
- CS(=O)(=O)c1cccc(O)c1 + O[N+](=O)[O-] → CS(=O)(=O)c1cccc(O)c1[N+](=O)[O-] + O: -1.047
- CS(=O)(=O)c1cccc(O)c1 + ClCl → O=S(=O)(CCl)c1cccc(O)c1 + Cl: -1.007
- CS(=O)(=O)c1cccc(O)c1 + ClCl → CS(=O)(=O)c1ccc(Cl)c(O)c1 + Cl: -1.287